# Conformers of CN(C)C[SiH3], calculated (isolated molecules, atoms numbered as in the SMILES, hydrogens last, ±0.4 kJ/mol)

conformer  shape             ΔE (kJ/mol)
1          C1-N2-C4-Si5 74°  0.00
2          C1-N2-C4-Si5 62°  7.13